Computed isomers (isolated molecules, 298.15 K)

**C8H10F3NS (±2 kJ/mol)**

isomer	enthalpy above the lowest of these (kJ/mol)
NC[C@@H](CC(F)(F)F)c1cccs1	29.0
CC(C)(C)c1csc(C(F)(F)F)n1	15.3
CC(C)(C)c1nc(C(F)(F)F)cs1	0.0

**C10H12N8O2S (±4 kJ/mol)**

isomer	enthalpy above the lowest of these (kJ/mol)
Cc1nncnc1CN/C(=N/c1ccncn1)S(N)(=O)=O	174.5
NNc1ccnc(NC(=O)c2nnc(CNC(N)=O)s2)c1	35.6
NCNc1cc(C(=O)CN)nc(C(=O)Nc2ncsn2)n1	0.0

**C15H15N5O2 (±1.3 kJ/mol)**

isomer	enthalpy above the lowest of these (kJ/mol)
C#C[C@@H](OC)c1cc(C(=O)CC)c(/C=N\c2cnnnc2)[nH]1	11.9
C#C[C@@H](OC)c1cc(C(=O)CC)c(/C=N/c2cnnnc2)[nH]1	0.0

**C10H18O3S3 (±3 kJ/mol)**

isomer	enthalpy above the lowest of these (kJ/mol)
CS[C@@H]1C[C@@H]1OC[C@H]1CCS[C@@H]1S(C)(=O)=O	108.0
CC(C)(C)[C@@]12CCS[C@@H]1O[C@@H](S(C)(=O)=O)S2	0.0

**C11H8O3S (±3 kJ/mol)**

isomer	enthalpy above the lowest of these (kJ/mol)
C#Cc1ccc2cc(S(C)(=O)=O)oc2c1	230.5
C#Cc1cc2ccc(S(C)(=O)=O)cc2o1	212.7
O=C(CC(=O)c1cccs1)c1ccco1	77.7
O=C(O)c1cccc(Sc2ccoc2)c1	9.6
O=C(O)c1ccc(Oc2ccccc2)s1	0.0

**C11H19NO2 (±3 kJ/mol)**

isomer	enthalpy above the lowest of these (kJ/mol)
O=[N+]([O-])[C@@H]1CCC[C@H]1CC1CCCC1	310.7
C1CC[C@@H]2[C@@H](OC1)OC[C@H]1CCN[C@H]12	163.3
C[C@@H]1O[C@H]1C(=O)NC1CCCCCC1	136.0
CC(=O)N[C@@H]1CCCC[C@H]2CCO[C@H]21	52.6
C[C@@H]1CNC[C@@H]2[C@H]1CCC[C@H]2C(=O)O	0.0

**C5H9NO2 (±0.8 kJ/mol)**

isomer	enthalpy above the lowest of these (kJ/mol)
NCC(=O)/C=C\CO	2.0
NCC(=O)/C=C/CO	0.0

**C8H9F3O (±0.9 kJ/mol)**

isomer	enthalpy above the lowest of these (kJ/mol)
C#C[C@@H]1CCC[C@@H]1OC(F)(F)F	6.0
C#C[C@@H]1CCC[C@H]1OC(F)(F)F	0.0